Computed reaction thermochemistry (isolated molecules, 298.15 K, machine-learned potential, ±3 kJ/mol):

reaction	ΔH (kJ/mol)	Gibbs energy of reaction (kJ/mol)
NC(C=O)C(=O)NCC1CC1 + CN = CN=CC(N)C(=O)NCC1CC1 + O	-23	-17
NC(C=O)C(=O)NCC1CC1 + [H][H] = CCCCNC(=O)C(N)C=O	-151	-117
NC(C=O)C(=O)NCC=O + NO = NC(C=O)C(=O)NCC=NO + O	-51	-44
NC(C=O)C(=O)NCC=O + O = NC(C=O)C(=O)O + NCC=O	36	30
NC(C=O)C(=O)NCOC(F)(F)F + CO = COC(O)C(N)C(=O)NCOC(F)(F)F	-64	-8
NC(C=O)C(=O)NCOC(F)(F)F + C#N = N#CC(O)C(N)C(=O)NCOC(F)(F)F	-56	-7